Isomers (calculated, isolated molecules, 298.15 K)

C9H14FN3OS (±0.2 kcal/mol)

isomer: relative enthalpy (kcal/mol)
OC[C@@H]1CCN[C@H](Cc2cnns2)[C@@H]1F: 0.0
OC[C@@H]1CCN[C@H](Cc2cnns2)[C@H]1F: 0.4
OC[C@@H]1CCN[C@@H](Cc2cnns2)[C@H]1F: 2.0
OC[C@@H]1CCN[C@@H](Cc2cnns2)[C@@H]1F: 3.0

C14H16N6O3S (±0.3 kcal/mol)

O=S(=O)(N[C@@H]1NCC[C@H]2O[C@@H]3N[C@@H]3[C@@H]12)c1ccc2nncnc2c1: 0.0
O=S(=O)(N[C@@H]1NCC[C@@H]2O[C@H]3N[C@H]3[C@@H]12)c1ccc2nncnc2c1: 4.0
O=S(=O)(N[C@@H]1NCC[C@@H]2O[C@@H]3N[C@@H]3[C@@H]12)c1ccc2nncnc2c1: 7.7

C13H12ClNOS (±0.7 kcal/mol)

O=C(Cc1cccs1)NCc1ccc(Cl)cc1: 0.0
O=CN(Cc1ccc(Cl)cc1)Cc1cccs1: 8.9

C11H19NO (±0.6 kcal/mol)

C1CN[C@@H]2[C@H](C1)C[C@@H]1CCCO[C@@H]12: 0.0
C1C[C@@]23COCC[C@@H]2CC[C@H]3CN1: 3.3
O/N=C\[C@@H]1CCC[C@@H]2CCCC[C@H]21: 15.3
C=C[C@@]1(C)[C@H](C)[C@@H](CC)N[C@H]2O[C@H]21: 28.8

C7H10O3 (±0.5 kcal/mol)

CC#CC[C@@H](O)OC(C)=O: 0.0
O=C(O)CC#CCCCO: 5.5
C=COCC(=C)OC(C)=O: 8.0
COC(=O)CC#CCCO: 13.9
C#CC[C@@H](OC)OC(C)=O: 16.7
C=C(CO)CO/C=C/C=O: 20.8
C#C[C@@H](COC)OC(C)=O: 26.1
COCCC#COC(C)=O: 36.3

C10H17NO2S (±0.2 kcal/mol)

CCO[C@@H]1C[C@H]2CCN[C@@H](C=O)[C@@H]2S1: 0.0
CCO[C@@H]1C[C@@H]2CCN[C@@H](C=O)[C@@H]2S1: 0.0
CCO[C@@H]1C[C@@H]2CCN[C@H](C=O)[C@H]2S1: 1.4
CCO[C@@H]1C[C@@H]2CCN[C@@H](C=O)[C@H]2S1: 2.7